**Conformers, computed (isolated molecules, atoms numbered as in the SMILES, hydrogens last, ±0.1 kcal/mol)**

**CCO[C@@H]1Cc2occc2CN[C@@H]2CO[C@H](C(C)=O)C[C@@H]21**

conformer	shape	energy above the lowest (kcal/mol)
1	C1-C2-O3-C4 -180°; C2-O3-C4-C5 -81°; O15-C16-C17-C18 -25°; N12 on C13 axial; C17 on C16 equatorial; C4 on C21 equatorial	0.00
2	C1-C2-O3-C4 -84°; C2-O3-C4-C5 -84°; O15-C16-C17-C18 -24°; N12 on C13 axial; C17 on C16 equatorial; C4 on C21 equatorial	0.90
3	C1-C2-O3-C4 84°; C2-O3-C4-C5 -145°; O15-C16-C17-C18 -25°; N12 on C13 axial; C17 on C16 equatorial; C4 on C21 equatorial	1.84
4	C1-C2-O3-C4 179°; C2-O3-C4-C5 -81°; O15-C16-C17-C18 154°; N12 on C13 axial; C17 on C16 equatorial; C4 on C21 equatorial	2.30
5	C1-C2-O3-C4 179°; C2-O3-C4-C5 -81°; O15-C16-C17-C18 13°; N12 on C13 axial; C17 on C16 equatorial; C4 on C21 equatorial	3.71

**CCO[C@@H]1Cc2occc2CN[C@@H]2CO[C@H](C(C)=O)C[C@H]21**

conformer	shape	energy above the lowest (kcal/mol)
1	C1-C2-O3-C4 70°; C2-O3-C4-C5 -107°; O15-C16-C17-C18 39°; N12 on C13 equatorial; C17 on C16 axial; C4 on C21 equatorial	0.00
2	C1-C2-O3-C4 -177°; C2-O3-C4-C5 -82°; O15-C16-C17-C18 167°; hydrogen bond N12-H···O19 2.28 Å	1.15
3	C1-C2-O3-C4 178°; C2-O3-C4-C5 -86°; O15-C16-C17-C18 1°	1.57
4	C1-C2-O3-C4 -176°; C2-O3-C4-C5 68°; O15-C16-C17-C18 31°	2.70

**CCO[C@@H]1Cc2occc2CN[C@H]2CO[C@@H](C(C)=O)C[C@@H]21**

conformer	shape	energy above the lowest (kcal/mol)
1	C1-C2-O3-C4 -84°; C2-O3-C4-C5 -78°; O15-C16-C17-C18 -39°; N12 on C13 equatorial; C17 on C16 axial; C4 on C21 equatorial	0.00
2	C1-C2-O3-C4 63°; C2-O3-C4-C5 -173°; O15-C16-C17-C18 -40°; N12 on C13 equatorial; C17 on C16 axial; C4 on C21 equatorial	1.48
3	C1-C2-O3-C4 179°; C2-O3-C4-C5 -78°; O15-C16-C17-C18 21°	5.72
4	C1-C2-O3-C4 -178°; C2-O3-C4-C5 -80°; O15-C16-C17-C18 24°	5.92
5	C1-C2-O3-C4 178°; C2-O3-C4-C5 -79°; O15-C16-C17-C18 -18°	6.08

**CCO[C@@H]1N(C(=O)O)C[C@@H]2CCCCC[C@@]21[C@H](C)c1ccccc1**

conformer	shape	energy above the lowest (kcal/mol)
1	C1-C2-O3-C4 -173°; C2-O3-C4-N5 -69°; C4-N5-C6-O7 -3°; N5-C6-O8-H31 -178°; C15-C16-C17-C18 -50°	0.00
2	C1-C2-O3-C4 -71°; C2-O3-C4-N5 -67°; C4-N5-C6-O7 -4°; N5-C6-O8-H31 -178°; C15-C16-C17-C18 -52°	0.62
3	C1-C2-O3-C4 87°; C2-O3-C4-N5 -138°; C4-N5-C6-O7 2°; N5-C6-O8-H31 -178°; C15-C16-C17-C18 -54°	2.46
4	C1-C2-O3-C4 -70°; C2-O3-C4-N5 -71°; C4-N5-C6-O7 -10°; N5-C6-O8-H31 179°; C15-C16-C17-C18 68°	3.56
5	C1-C2-O3-C4 -72°; C2-O3-C4-N5 -68°; C4-N5-C6-O7 -6°; N5-C6-O8-H31 -180°; C15-C16-C17-C18 -172°	3.65

**CCO[C@@H]1N(C(=O)O)C[C@@H]2CCCCC[C@]21[C@H](C)c1ccccc1**

conformer	shape	energy above the lowest (kcal/mol)
1	C1-C2-O3-C4 -178°; C2-O3-C4-N5 -73°; C4-N5-C6-O7 166°; N5-C6-O8-H31 -180°; C15-C16-C17-C18 176°	0.00
2	C1-C2-O3-C4 170°; C2-O3-C4-N5 -116°; C4-N5-C6-O7 -4°; N5-C6-O8-H31 180°; C15-C16-C17-C18 40°	0.94
3	C1-C2-O3-C4 -75°; C2-O3-C4-N5 -67°; C4-N5-C6-O7 164°; N5-C6-O8-H31 -179°; C15-C16-C17-C18 175°	1.12
4	C1-C2-O3-C4 161°; C2-O3-C4-N5 -125°; C4-N5-C6-O7 -4°; N5-C6-O8-H31 180°; C15-C16-C17-C18 175°	1.27

**CCO[C@@H]1N[C@@H](C(=O)[C@@]23CCNC[C@@H]2CCOC3)C[C@H]2COC[C@@H]21**

conformer	shape	energy above the lowest (kcal/mol)
1	C1-C2-O3-C4 176°; C2-O3-C4-N5 -68°; N5-C6-C7-O8 46°; C6-C7-C9-C10 70°; O3 on C4 axial; C7 on C6 equatorial; C21 on C20 equatorial; C23 on C24 equatorial; C7 on C9 equatorial; C18 on C9 axial; C15 on C14 equatorial; C7 on C9 axial; C10 on C9 equatorial; C13 on C14 axial	0.00
2	C1-C2-O3-C4 165°; C2-O3-C4-N5 -74°; N5-C6-C7-O8 107°; C6-C7-C9-C10 97°; O3 on C4 axial; C7 on C6 equatorial; C21 on C20 equatorial; C23 on C24 equatorial; C7 on C9 equatorial; C18 on C9 axial; C15 on C14 equatorial; C7 on C9 axial; C10 on C9 equatorial; C13 on C14 axial	1.32
3	C1-C2-O3-C4 172°; C2-O3-C4-N5 -71°; N5-C6-C7-O8 77°; C6-C7-C9-C10 -73°; O3 on C4 axial; C7 on C6 equatorial; C21 on C20 equatorial; C23 on C24 equatorial; C7 on C9 equatorial; C18 on C9 axial; C15 on C14 equatorial; C7 on C9 axial; C10 on C9 equatorial; C13 on C14 axial	2.68
4	C1-C2-O3-C4 77°; C2-O3-C4-N5 -99°; N5-C6-C7-O8 107°; C6-C7-C9-C10 97°; O3 on C4 axial; C7 on C6 equatorial; C21 on C20 equatorial; C23 on C24 equatorial; C7 on C9 equatorial; C18 on C9 axial; C15 on C14 equatorial; C7 on C9 axial; C10 on C9 equatorial; C13 on C14 axial	4.03